## Deprotonation enthalpies, computed (isolated molecules, 298.15 K, from a machine-learned potential, ±0.6 kcal/mol)

### C1CCC2NCCC2C1

| ion formed | atom | deprotonation enthalpy (kcal/mol) |
| --- | --- | --- |
| C1CCC2[N-]CCC2C1 | N | 388.1 |

### C1CCC2NCCC3CCCCC32CC1

| ion formed | atom | deprotonation enthalpy (kcal/mol) |
| --- | --- | --- |
| C1CCC2[N-]CCC3CCCCC32CC1 | N | 385.0 |

### C1CCC2NCNC3CCCCCC23CC1

| ion formed | atom | deprotonation enthalpy (kcal/mol) |
| --- | --- | --- |
| C1CCC2[N-]CNC3CCCCCC23CC1 | N | 380.7 |